Bond strengths of O=CC1CCCSCC1, computed (gas phase, 298.15 K, ±0.5 kcal/mol):

bond	radicals formed	bond dissociation enthalpy (kcal/mol)
C-H	O=CC1[CH]CCSCC1 + [H]	97.6
C-H	O=CC1C[CH]CSCC1 + [H]	97.2
C-H	O=CC1[CH]CSCCC1 + [H]	96.8
C-H	O=CC1CC[CH]SCC1 + [H]	93.2
C-H	O=CC1C[CH]SCCC1 + [H]	93.0
C-H	O=[C]C1CCCSCC1 + [H]	89.3
C-H	O=C[C]1CCCSCC1 + [H]	84.4
C-C	[CH]=O + [CH]1CCCSCC1	80.4